## Computed acidities (gas phase, 298.15 K, machine-learned potential, ±2 kJ/mol)

### C=CCNC(=O)COS(=O)(=O)O

ion formed: atom | deprotonation enthalpy (kJ/mol)
C=CCNC(=O)COS(=O)(=O)[O-]: O | 1272

### C=CCNC(=O)COc1ccccc1

C=CC[N-]C(=O)COc1ccccc1: N | 1476
C=CCNC(=O)[CH-]Oc1ccccc1: C | 1545

### C=CCNC(=O)CP(C)(C)=O

C=CC[N-]C(=O)CP(C)(C)=O: N | 1457
C=CCNC(=O)[CH-]P(C)(C)=O: C | 1479

### C=CCNC(=O)CSC

C=CC[N-]C(=O)CSC: N | 1483
C=CCNC(=O)[CH-]SC: C | 1510

### C=CCNC(=O)Cc1ccccc1

C=CC[N-]C(=O)Cc1ccccc1: N | 1482
C=CCNC(=O)[CH-]c1ccccc1: C | 1492

### CC#CCC(=O)NCF

CC#CCC(=O)[N-]CF: N | 1476
CC#C[CH-]C(=O)NCF: C | 1478

### CC#CCNC(=O)CO

CC#CC[N-]C(=O)CO: N | 1456
CC#CCNC(=O)C[O-]: O | 1504
CC#CCNC(=O)[CH-]O: C | 1560

### CC#CCNC(C)=O

CC#CC[N-]C(C)=O: N | 1496
[CH2-]C(=O)NCC#CC: C | 1572